Computed geometry (gas phase, Å, at the energy minimum)

34
C11H16N4O2S
C 1.3208 -0.0926 -0.8732
H 0.2205 3.1682 -1.2273
H 1.7810 0.0599 1.2257
H -2.3609 0.7738 1.7579
H 3.2423 1.9642 1.1445
H 1.6789 2.4472 -1.9545
H 3.1599 -1.7171 0.3446
C 2.7232 1.6984 0.2253
C -4.9797 -2.4049 0.9648
H -5.4759 -3.2217 0.4764
H 4.5697 0.1995 -1.5543
S 2.3703 -0.4112 -2.3353
C -3.5293 -0.8005 1.2696
C -5.1940 -1.7749 2.1541
C 0.2960 1.0192 -1.1355
C -1.6792 0.0619 -0.0702
C 2.2826 0.2397 0.2719
H -3.4248 -1.9143 -0.4795
N -0.7191 1.0288 -0.0952
N -2.4652 0.0640 1.0547
C 3.8981 -0.6359 -1.3656
H 0.7731 -1.0074 -0.6496
O 1.6220 2.5862 0.1100
H -0.4728 1.5093 0.7546
H 3.4031 1.8662 -0.6173
C 0.9637 2.3802 -1.1307
H 4.2984 -0.4367 0.7616
H -0.2049 0.8437 -2.0865
H 4.3885 -1.5509 -1.6867
N -3.8946 -1.7633 0.3987
O -1.8384 -0.7347 -0.9867
C 3.4707 -0.7009 0.1009
H -5.9506 -1.9833 2.8885
N -4.2735 -0.7601 2.3444

Structure: O=C(Nc1ncc[nH]1)N[C@H]1COC[C@@H]2CCS[C@@H]21

40
C16H16N4O4
C 0.8657 -1.9710 -0.1861
C -3.1652 0.8085 -1.5107
C -0.2790 -2.3790 -1.1283
H -0.6983 -2.0081 2.9358
N 0.8281 1.2246 0.0985
H -0.2103 -0.5453 0.9885
N 3.6111 4.3318 0.0559
N 2.8661 2.2189 0.8292
H -3.8757 1.6175 -1.6064
C -2.5056 -1.9244 1.0074
C 0.3965 -1.4293 1.1716
C -1.3157 -0.4663 -2.3491
C -3.1981 -0.0198 -0.3986
H -3.4511 -2.4586 0.9026
H -0.5734 -0.6472 -3.1168
O -1.5442 -2.9124 1.2848
O 3.3496 5.3028 -0.6411
C 2.5947 3.2377 0.0547
O 4.6054 4.1827 0.7332
H 3.1008 0.3264 2.1875
H 1.3008 4.2334 -1.3561
H 0.1462 -2.5421 -2.1196
C 1.6073 -1.0108 1.9628
H 1.4584 -1.1967 -0.6772
C -0.4000 -2.4480 1.9776
C -1.3375 -1.3113 -1.2345
N 2.2567 0.1879 1.6510
C -2.2151 0.5796 -2.5003
H 0.2033 -3.3281 2.1849
C 1.4721 3.3684 -0.7404
H -2.1795 1.2034 -3.3829
C 0.6019 2.2883 -0.6699
H -2.6082 -1.2501 1.8675
C -2.3025 -1.0814 -0.2440
H -3.9397 0.1541 0.3726
C 1.9486 1.2390 0.8180
H 1.5217 -2.8288 -0.0195
O 2.0889 -1.6907 2.8432
H -0.3125 2.2616 -1.2488
H -0.7121 -3.3171 -0.7968

Structure: O=C(Nc1nccc([N+](=O)[O-])n1)[C@H]1CCc2ccccc2COC1

35
C13H15N5O2
H 0.3764 -0.5224 0.2466
C 2.1127 1.2070 0.6248
H 4.5023 1.4533 -2.3198
H -4.5994 -1.6274 0.8916
H 2.5786 3.3178 3.6730
C -2.6348 -2.2949 0.2439
H -3.1778 -2.8171 -0.5517
N 0.9361 -0.4730 -0.5973
C 3.8445 1.4147 -1.4628
H -2.9017 -0.5619 -1.7554
O 0.7595 -1.0579 -2.8249
H -4.2141 0.5187 -0.0627
C -2.3486 -0.2810 -0.8527
C -0.7372 -2.0813 -1.2664
C 4.0672 2.2199 -0.3801
C 3.1783 2.1201 0.7129
N 1.2115 1.0449 1.6227
C 1.9908 0.4228 -0.5715
H 4.8929 2.9136 -0.3385
H -2.1809 -3.0378 0.8984
N 2.8262 0.5169 -1.5702
C -3.5602 -1.3174 0.9751
C 1.3937 1.7954 2.6841
H 0.6914 1.6890 3.5004
C 2.4650 2.7175 2.7791
H -0.2966 -2.9399 -0.7469
O -1.3784 -2.5244 -2.4318
H -3.3134 -1.2699 2.0335
H -1.6728 0.5374 -1.1015
C 0.4099 -1.1419 -1.6690
H -2.8199 0.7314 0.9900
C -3.3009 0.0472 0.2934
H -0.8455 -2.1835 -3.1652
N 3.3477 2.8898 1.8240
N -1.6024 -1.4257 -0.3250

Structure: O=C(Nc1nccc2nccnc12)[C@H](O)N1CCCC1

29
C13H8N4O3S
C 0.4791 0.4078 -0.2871
C -1.9117 -1.7282 3.7903
C -1.1454 -0.5606 3.8023
H -1.0895 -0.8435 -0.5933
S 0.2208 1.4240 2.9278
O 1.2860 0.9197 0.4597
C -0.6367 -0.0409 2.5959
C -0.2139 1.6943 -3.7784
C -0.3508 1.4059 -2.4242
H -2.7588 -3.1977 2.4829
O 3.6998 -0.9085 -2.3799
H -0.9390 2.3302 -4.2649
N 2.5775 -0.8512 -1.9042
N -1.7055 -1.8061 1.3991
H 0.9601 1.3985 -5.5517
H 2.6248 -0.0637 -4.4022
H -2.3026 -2.1394 4.7078
N -0.8617 0.1755 4.9341
O 2.1684 -1.5233 -0.9691
H -1.1666 1.8299 -1.8552
C -0.1841 1.2270 4.5937
C 1.7867 0.3603 -3.8713
C 0.5717 0.5886 -1.7769
C -2.1603 -2.3015 2.5643
H 0.1553 1.9578 5.3136
C 0.8535 1.1751 -4.5006
N -0.6222 -0.2910 0.1095
C -0.9594 -0.7139 1.4053
C 1.6245 0.0748 -2.5270

Structure: O=C(Nc1nccc2ncsc12)c1ccccc1[N+](=O)[O-]

46
C17H23FN4O
H -0.4608 -2.6558 -1.3222
C -2.5362 0.6220 0.9688
H -1.1008 -0.1006 -4.2089
C -1.2398 -0.2096 1.0262
H -1.9797 -1.9210 -0.8227
H 5.3439 0.1956 2.8359
H 4.6990 -2.2289 2.5836
C 3.9638 -1.4411 2.5557
H -0.5386 -0.2572 3.1643
C -0.9565 0.4186 2.4254
F 1.9113 -0.8607 -1.3512
N -0.2143 -0.0072 0.0306
C -0.4251 1.7079 -2.4330
C -0.4800 -0.4648 -1.3256
H -2.2257 0.8066 -1.5749
H -0.9827 -2.3337 -3.6306
H -3.0046 -0.0353 3.0145
H 0.6248 -0.4681 0.3636
C -1.3439 0.5115 -2.1393
C 2.1456 0.5067 2.4756
C -1.6665 -1.8064 -2.9665
H 0.8090 -0.9131 -3.0070
H -0.6460 2.1460 -3.4058
C 2.6191 -1.7001 2.3658
H 1.7243 2.4682 2.4271
C -1.1450 -1.8291 -1.5192
H 1.5519 1.5899 -1.5120
H -1.4908 -1.2652 1.1883
H -0.5648 2.4836 -1.6830
C -0.1146 1.6624 2.3153
C -1.7659 -0.3115 -3.3698
H -2.7695 -0.0447 -3.6960
C 4.3134 -0.1030 2.6934
H 2.2546 -2.7107 2.2344
H -2.6277 -2.3104 -3.0477
O -0.5867 2.7710 2.1663
H -2.7162 1.7232 2.9260
C 0.8466 -0.3343 -2.0838
N 1.6948 -0.7374 2.3191
N 3.4217 0.8791 2.6599
H 1.5979 1.3357 -3.2553
C -2.4613 0.7569 2.5034
C 1.0172 1.1537 -2.3534
N 1.2684 1.5683 2.4342
H -3.4167 0.1568 0.5292
H -2.3467 1.5860 0.5014

Structure: O=C(Nc1ncccn1)[C@H]1CC[C@H]1N[C@@]12CCC[C@@H]1CC[C@H]2F

46
C17H23FN4O
H -1.1545 0.4685 -1.1615
C -2.5115 -1.4983 -3.1069
H 2.6438 2.2910 0.9279
H -3.3889 -1.6899 -1.1462
C 0.0816 1.8126 1.8039
H 1.2695 3.4891 2.5803
C 0.1397 1.1175 0.4101
C 1.2813 -2.9222 0.0089
C -1.2079 1.1452 -0.3069
C -1.3874 2.5777 -0.7550
N -0.2133 -2.1336 -3.1841
C 0.2934 -2.6760 1.1065
H 0.8032 -0.9414 3.6175
N -1.4208 -2.2662 -1.1286
H 1.7296 -3.5624 2.5709
C 0.8066 3.1565 1.6524
H -1.2275 -1.4848 -4.8421
H 2.1461 -1.1599 2.4748
C -1.3139 -1.6918 -3.7831
C 0.8541 -2.9227 2.5195
H -2.1785 2.6891 -1.4936
H -1.6422 3.1907 0.1106
C 1.0084 2.0648 -0.4650
F -2.2657 0.7065 0.4866
H 1.7146 -0.1727 0.4615
C -2.5042 -1.8107 -1.7578
H 0.6150 1.1897 2.5210
C 1.1047 -1.4100 2.6823
H -0.9401 1.9193 2.1662
H 1.6485 1.4845 -1.1291
H -0.6630 -3.1201 0.8628
C 1.8139 2.8871 0.5386
H -0.7978 -0.8739 1.6922
H -3.3952 -1.1311 -3.6039
H 0.2303 3.9792 -1.2220
N 0.8481 -2.8598 -1.3087
H 2.2340 3.7906 0.0965
H 0.1108 3.9371 1.3395
N 0.7040 -0.2294 0.4123
H 0.0812 -3.2953 3.1878
H 1.6052 -2.9296 -1.9721
O 2.4620 -3.1361 0.2106
H 0.0738 2.6397 -2.3442
C -0.3244 -2.3940 -1.8725
C 0.2255 -1.1393 1.4340
C 0.0078 2.9147 -1.2918

Structure: O=C(Nc1ncccn1)[C@H]1CC[C@H]1N[C@@]12CCC[C@@H]1CC[C@@H]2F